**Enthalpies of isomers, computed (isolated molecules, 298.15 K)**

**C11H21F (±2 kJ/mol)**

isomer: ΔH relative to the lowest isomer listed (kJ/mol)
CCC[C@H](C)[C@]1(F)CC[C@H](C)C1: 0
CC(C)(C)[C@@H]1CC[C@@H](CF)CC1: 6
CC(C)(C)[C@H]1CCC[C@@H](F)CC1: 19
CC[C@]1(C(C)C)C[C@@H](F)C[C@@H]1C: 23

**C6H9NO3S (±2 kJ/mol)**

C=C[C@H](OC(=O)CS)C(N)=O: 0
C=C[C@H](CO)S/C=C\[N+](=O)[O-]: 401
C=C[C@H](S/C=C\CO)[N+](=O)[O-]: 413
C=C[C@H](OC)S/C=C/[N+](=O)[O-]: 436

**C8H12O4 (±2 kJ/mol)**

CC(=O)[C@H]1CCC[C@@H](C(=O)O)O1: 0
CC(=O)O[C@H]1CCC[C@H](C=O)O1: 32
COC(=O)[C@H]1CO[C@@H](C(C)=O)C1: 52
COC(=O)[C@H]1C[C@@H](C(C)=O)CO1: 58
COC(=O)[C@H]1CCC[C@H](C=O)O1: 75
C#CCCOCOCCC(=O)O: 221

**C6H13NO3 (±1.9 kJ/mol)**

CC[C@H](O)[C@H](O)CC(N)=O: 0
CC(C)COC(=O)OCN: 24
CCOC(=O)OCN(C)C: 76
OC(O)C[C@H]1NCC[C@@H]1O: 78
CCOC(=O)[C@H](O)N(C)C: 93
CO[C@](O)(CCN)C(C)=O: 108
COCN(C)C(=O)CCO: 109
CO[C@](O)(CC=O)N(C)C: 156
CO[C@](O)(C=O)CN(C)C: 186
COO[C@H](C)CCC(N)=O: 284
CCO[C@H]1CO[C@@H](NO)C1: 288
CC(C)C[C@H](O)C[N+](=O)[O-]: 309

**C15H20O (±1.1 kJ/mol)**

C=C[C@H](O/C=C\c1ccc(C)cc1)C(C)C: 0
C=C[C@H](O/C=C/c1ccc(C)cc1)C(C)C: 5

**C11H19ClN2O5S (±4 kJ/mol)**

NS(=O)(=O)CN([C@H]1[C@H](C(=O)O)C[C@H]1Cl)[C@@H]1CC[C@@H]1CO: 0
CC(=O)[C@H]1[C@H](NO)CC[C@@]2(Cl)NC[C@@](O)(S(C)(=O)=O)[C@H]12: 22